**Computed enthalpies of isomers (gas phase, 298.15 K, ±1.7 kJ/mol)**

**C8H12N2O**

{"isomer": "NC[C@H](CO)c1ccncc1", "enthalpy_above_the_lowest_of_these_kj_per_mol": 0.0}
{"isomer": "NC/C=C/C=C/C=C\\C(N)=O", "enthalpy_above_the_lowest_of_these_kj_per_mol": 56.4}
{"isomer": "CC(C)c1ccc(CO)nn1", "enthalpy_above_the_lowest_of_these_kj_per_mol": 65.2}
{"isomer": "C#CC[C@](N)(C#N)CCOC", "enthalpy_above_the_lowest_of_these_kj_per_mol": 211.6}

**C13H12N4O3**

{"isomer": "CCOc1cc(/C=N/c2ccccc2)nnc1[N+](=O)[O-]", "enthalpy_above_the_lowest_of_these_kj_per_mol": 0.0}
{"isomer": "CCOc1cc(/C=N\\c2ccccc2)nnc1[N+](=O)[O-]", "enthalpy_above_the_lowest_of_these_kj_per_mol": 20.5}